Distorted molecules, calculated positions (nm), displacements from the relaxed shape (nm), forces (kJ/mol/nm, ±9) and work on the way back, half of force times distance (kJ/mol). Atoms in the order of the SMILES, hydrogens last

## C=CCSSCc1ccc(C#N)cc1

{"atoms": ["C", "C", "C", "S", "S", "C", "C", "C", "C", "C", "C", "N", "C", "C", "H", "H", "H", "H", "H", "H", "H", "H", "H", "H", "H"],
 "positions": [[-0.0537, -0.2596, -0.1407], [0.048, -0.207, -0.2091], [0.0888, -0.0647, -0.1965], [0.2578, -0.0453, -0.1283], [0.2494, -0.135, 0.0532], [0.2024, 0.002, 0.1647], [0.0679, 0.0585, 0.1322], [-0.048, -0.0131, 0.1628], [-0.1727, 0.0351, 0.1269], [-0.1826, 0.1566, 0.0584], [-0.3114, 0.2064, 0.0196], [-0.4155, 0.2464, -0.0119], [-0.0677, 0.2295, 0.028], [0.0567, 0.1802, 0.0652], [-0.0809, -0.3636, -0.1512], [-0.1299, -0.1806, -0.0528], [0.107, -0.2689, -0.2756], [0.0186, -0.0077, -0.136], [0.0977, -0.0167, -0.2943], [0.2798, 0.0783, 0.1606], [0.2034, -0.0438, 0.2637], [-0.0399, -0.1082, 0.2139], [-0.2624, -0.0203, 0.1507], [-0.0763, 0.3235, -0.0245], [0.146, 0.2361, 0.041]],
 "displacements": [[0.0, 0.0, 0.0], [0.0, 0.0, 0.0], [0.0, 0.0, 0.0], [0.0, 0.0, 0.0], [0.0, 0.0, 0.0], [0.0, 0.0, 0.0], [0.0, 0.0, 0.0], [0.0, 0.0, 0.0], [0.0, 0.0, 0.0], [0.0, 0.0, 0.0], [0.0, 0.0, 0.0], [0.0, 0.0, 0.0], [0.0, 0.0, 0.0], [0.0, 0.0, 0.0], [0.0, 0.0, 0.0], [-0.0176, 0.0183, 0.0202], [0.0, 0.0, 0.0], [0.0, 0.0, 0.0], [0.0, 0.0, 0.0], [0.0, 0.0, 0.0], [0.0, 0.0, 0.0], [0.0, 0.0, 0.0], [0.0, 0.0, 0.0], [0.0, 0.0, 0.0], [0.0, 0.0, 0.0]],
 "forces": [[-2040.0, 2234.0, 2391.0], [-267.0, 303.0, 303.0], [69.0, 29.0, -42.0], [3.0, 0.0, -9.0], [6.0, 2.0, 5.0], [-10.0, -10.0, 14.0], [-14.0, -5.0, 7.0], [13.0, -21.0, 46.0], [-12.0, -2.0, 8.0], [-36.0, -7.0, 2.0], [-26.0, 15.0, -5.0], [31.0, -11.0, 10.0], [14.0, 19.0, -19.0], [32.0, 0.0, -1.0], [-190.0, 79.0, 183.0], [2486.0, -2561.0, -2877.0], [-40.0, -71.0, 18.0], [-20.0, -30.0, -1.0], [0.0, -1.0, 4.0], [3.0, 5.0, -5.0], [2.0, 5.0, -11.0], [-7.0, 26.0, -21.0], [8.0, 9.0, -1.0], [1.0, -4.0, 3.0], [-6.0, -2.0, -2.0]],
 "work": [[0.0], [0.0], [0.0], [0.0], [0.0], [0.0], [0.0], [0.0], [0.0], [0.0], [0.0], [0.0], [0.0], [0.0], [0.0], [74.4], [0.0], [0.0], [0.0], [0.0], [0.0], [0.0], [0.0], [0.0], [0.0]]}

Sum of the work: 74.4 kJ/mol. Energy above the relaxed shape: 100.0 kJ/mol

## C[S@@](=O)[C@@H](O)CCl

{"atoms": ["C", "S", "O", "C", "O", "C", "Cl", "H", "H", "H", "H", "H", "H", "H"],
 "positions": [[-0.1041, -0.0663, 0.1227], [-0.1122, -0.0675, -0.0581], [-0.219, 0.0257, -0.0943], [0.0399, 0.0397, -0.0935], [0.001, 0.164, -0.0583], [0.1631, 0.0009, -0.0154], [0.2059, -0.1707, -0.0348], [-0.0923, 0.0358, 0.1562], [-0.0264, -0.1301, 0.1603], [-0.2005, -0.1055, 0.1576], [0.0524, 0.02, -0.1965], [-0.0959, 0.1711, -0.0796], [0.1448, 0.0216, 0.0952], [0.2466, 0.0616, -0.0476]],
 "displacements": [[0.0011, 0.0003, 0.0011], [-0.001, 0.0022, -0.0004], [0.0005, -0.0006, 0.0016], [0.0024, 0.0031, -0.0024], [0.0002, -0.0029, 0.0024], [0.0019, -0.0008, -0.0031], [0.0023, -0.0011, 0.001], [-0.0019, -0.0001, 0.0012], [-0.0002, 0.0028, 0.0037], [0.0014, -0.0022, 0.0028], [-0.0022, -0.0016, 0.0017], [-0.0016, -0.0013, 0.0034], [-0.0014, 0.0025, 0.0015], [0.0017, 0.0001, -0.0007]],
 "forces": [[-730.0, 17.0, -146.0], [1373.0, -1492.0, 605.0], [-1052.0, 1192.0, -330.0], [-490.0, -1526.0, 1384.0], [-663.0, 1429.0, -120.0], [-437.0, 419.0, 1636.0], [-94.0, 151.0, -78.0], [40.0, 225.0, 64.0], [445.0, -276.0, -18.0], [211.0, 156.0, -208.0], [237.0, 139.0, -1384.0], [650.0, -116.0, 100.0], [296.0, -320.0, -1428.0], [212.0, 4.0, -73.0]],
 "work": [[0.5], [2.4], [0.9], [4.6], [2.3], [3.1], [0.2], [0.0], [0.5], [0.3], [1.5], [0.3], [1.7], [-0.2]]}

Sum of the work: 18.1 kJ/mol. Energy above the relaxed shape: 18.1 kJ/mol

## NCCO[SiH2][N+](=O)[O-]

{"atoms": ["N", "C", "C", "O", "Si", "N", "O", "O", "H", "H", "H", "H", "H", "H", "H", "H"],
 "positions": [[-0.0252, -0.1154, 0.0248], [-0.146, -0.0435, -0.0157], [-0.1404, 0.0898, 0.0557], [-0.0141, 0.1494, 0.0341], [0.1178, 0.0979, -0.0002], [0.1832, -0.0175, -0.1174], [0.296, -0.0661, -0.1108], [0.1104, -0.0268, -0.2163], [-0.0365, -0.1586, 0.1156], [-0.0009, -0.1878, -0.0415], [-0.14, -0.0272, -0.1231], [-0.2388, -0.0962, 0.0074], [-0.2165, 0.1579, 0.0184], [-0.1561, 0.0762, 0.1631], [0.2208, 0.1901, 0.0169], [0.1735, 0.0003, 0.1534]],
 "displacements": [[0.0, 0.0, 0.0], [0.0, 0.0, 0.0], [0.0, 0.0, 0.0], [0.0, 0.0, 0.0], [-0.0128, 0.0225, -0.0355], [0.0, 0.0, 0.0], [0.0, 0.0, 0.0], [0.0, 0.0, 0.0], [0.0, 0.0, 0.0], [0.0, 0.0, 0.0], [0.0, 0.0, 0.0], [0.0, 0.0, 0.0], [0.0, 0.0, 0.0], [0.0, 0.0, 0.0], [0.0, 0.0, 0.0], [0.0, 0.0, 0.0]],
 "forces": [[-468.0, -167.0, -466.0], [190.0, -231.0, 107.0], [-516.0, 33.0, 7.0], [-7039.0, 2845.0, 462.0], [7483.0, -5605.0, 4738.0], [1493.0, -50.0, -1110.0], [-767.0, 142.0, 166.0], [-701.0, -359.0, -892.0], [179.0, 156.0, 17.0], [-93.0, -49.0, 10.0], [-64.0, -10.0, -32.0], [-76.0, 124.0, -24.0], [-16.0, 10.0, 26.0], [235.0, 86.0, -82.0], [783.0, 1603.0, -813.0], [-622.0, 1471.0, -2115.0]],
 "work": [[0.0], [0.0], [0.0], [0.0], [195.0], [0.0], [0.0], [0.0], [0.0], [0.0], [0.0], [0.0], [0.0], [0.0], [0.0], [0.0]]}

Sum of the work: 195.0 kJ/mol. Energy above the relaxed shape: 246.6 kJ/mol